# Geometry, computed (gas phase, Å, at the energy minimum)

## C[Si](C)(CO)c1nc([C@@H](O)c2ccnnn2)no1, C9H13N5O3Si

Rotational constants (GHz): 0.669, 0.220, 0.192

31
C9H13N5O3Si
H -3.0116 1.3274 2.9550
N -0.4663 0.5485 -0.2211
N -2.4435 -0.3122 0.4323
H -1.4744 2.6746 1.1050
C -1.7144 1.7383 1.6141
H 2.0492 -2.2167 -0.6530
C -0.6802 1.5082 2.7027
H -1.2295 -1.0867 -4.0680
O -1.8695 -1.0981 -0.5816
C 0.6762 1.7332 2.5392
C 1.4494 1.4386 3.6400
Si 0.4292 -1.2839 -2.2450
O 2.1279 0.7572 -1.5572
O -3.0020 1.8307 2.1297
N 0.9265 0.9614 4.7787
H 0.7586 -3.3828 -0.9794
H 1.0946 2.1076 1.6169
H 2.3362 -0.1634 -3.3567
C 1.4087 -2.6329 -1.4299
C -0.6415 -1.8949 -3.6336
C 1.5210 0.1735 -2.7139
C -1.5725 0.6368 0.5953
H -0.0311 -2.3333 -4.4240
C -0.7043 -0.5312 -0.9176
N -0.3708 0.7662 4.8659
H 2.5211 1.5748 3.6482
H -1.3315 -2.6609 -3.2790
N -1.1718 1.0364 3.8448
H 1.4088 0.9942 -0.9580
H 0.9623 0.9216 -3.2879
H 2.0452 -3.1323 -2.1616

## C[S@@](=O)CSSCCc1ccccc1, C10H14OS3

Rotational constants (GHz): 0.594, 0.472, 0.313

28
C10H14OS3
C 3.9768 0.2049 -0.9009
S 2.3251 0.8871 -0.7208
H 4.6469 1.0511 -1.0280
S 0.9174 -0.4537 2.4216
H -2.8182 -0.6053 2.3976
C -1.6149 0.8495 -2.0179
H -0.8802 2.1250 1.0344
H 1.7788 -1.3494 -1.3805
C 1.4591 -0.7010 -0.5616
C -1.8079 0.2211 0.7047
C -1.8522 -0.1538 2.1589
C -0.7639 -1.1542 2.5502
H -1.7573 0.7408 2.7759
S 1.8204 -1.5636 0.9800
C -1.1543 1.7459 -1.0605
H -2.5484 -1.0549 -2.3564
H -1.5194 1.0848 -3.0677
H 4.2439 -0.3586 -0.0097
H -2.7140 -1.6094 0.0417
H 0.3975 -0.4827 -0.6568
C -1.2538 1.4325 0.2915
H -0.7882 -2.0387 1.9157
H 3.9913 -0.4204 -1.7922
C -2.1828 -0.3559 -1.6172
C -2.2757 -0.6672 -0.2646
H -0.6918 2.6721 -1.3684
H -0.8902 -1.4686 3.5858
O 1.9560 1.4226 -2.0549

## C#Cc1cccc(C(=O)OCCO)c1, C11H10O3

Rotational constants (GHz): 1.483, 0.345, 0.288

24
C11H10O3
C 2.2388 -2.9104 1.0753
C -0.8935 0.7165 -0.2167
H 0.0758 2.4108 -2.6682
C -1.4373 0.9105 -2.5164
H -1.1791 2.4993 -3.9038
C -0.1387 -0.0593 0.8008
C 0.6916 -1.1178 0.4449
H -1.2576 0.2555 -3.3640
H -0.9346 1.1304 2.3864
O -1.7221 3.3265 -2.1582
H -2.4933 0.8909 -2.2505
C 1.3832 -1.8211 1.4332
C 1.2321 -1.4528 2.7740
C -0.2845 0.3046 2.1384
H 0.8023 -1.3972 -0.5911
H 0.2911 -0.1178 4.1591
O -0.6704 0.2899 -1.4590
H 3.5973 -4.6367 0.5099
C -1.0029 2.3289 -2.8421
O -1.6310 1.6376 0.0599
C 0.4015 -0.3954 3.1211
H -1.7992 3.0378 -1.2414
H 1.7691 -2.0017 3.5341
C 2.9613 -3.8289 0.7745

## NS(=O)(=O)[C@@H]1C[C@H]2CNC[C@@H]21, C6H12N2O2S

Rotational constants (GHz): 2.084, 0.701, 0.621

23
C6H12N2O2S
H -2.0367 -0.6184 -1.5366
C 0.3767 -0.5865 0.3981
C -1.2736 -1.0231 -0.8774
H 0.8939 1.3173 1.2844
C -1.1166 -0.3828 0.5271
H 0.5835 -1.6351 0.6374
C -1.3135 -0.7308 1.9838
C 0.2105 -0.5850 -1.1427
O -0.2715 1.9957 -1.2164
H -0.3623 0.7368 3.0863
H 0.8413 -1.2673 -1.7075
H 2.3744 1.2034 -2.8625
H 1.9131 -0.0214 1.8674
N 1.9758 1.2252 -1.9348
H 2.1869 2.0812 -1.4429
H -1.3109 0.6833 0.4040
S 0.3505 0.9612 -1.9850
C 0.9163 0.2539 1.5304
H -2.2071 -0.3217 2.4504
H -1.3302 -2.1101 -0.8638
O -0.0167 0.7328 -3.3466
N -0.0911 -0.1001 2.5927
H -1.2926 -1.8086 2.1541

## COC(=O)C(=O)CC(=O)Cc1ccccc1, C12H12O4

Rotational constants (GHz): 0.692, 0.540, 0.379

28
C12H12O4
O 0.0293 2.4796 -1.0952
H 2.3594 -1.4600 0.9890
C -0.9464 -1.8114 -0.9713
C -3.3875 0.7632 0.3715
O 3.6728 1.6411 0.2126
C 0.4695 -2.4635 0.8605
H 1.2177 1.1901 1.6401
H 3.2012 -0.2276 -1.3569
C 1.4313 -1.5566 0.4385
C -0.7247 -2.5920 0.1558
H 0.6478 -3.0669 1.7391
C 0.0954 1.9283 -0.0245
C 0.0168 -0.8959 -1.3868
O -2.2074 1.3682 -0.1737
C 2.5470 1.2802 -0.0327
C -1.1488 1.2976 0.6199
H 1.9071 0.7919 -1.9886
H -4.1451 0.8640 -0.3960
C 2.2540 0.2476 -1.1080
H -3.1954 -0.2831 0.5965
O -1.1317 0.8129 1.7232
C 1.2148 -0.7588 -0.6880
H -1.8697 -1.9055 -1.5261
H -1.4744 -3.2972 0.4854
C 1.3717 1.8270 0.7699
H -0.1685 -0.2726 -2.2520
H -3.6855 1.2775 1.2812
H 1.6495 2.8217 1.1168

## CC(=O)C(O)(O)Cc1nncc(Cl)c1OC(F)(F)F, C9H8ClF3N2O4

Rotational constants (GHz): 0.520, 0.237, 0.188

27
C9H8ClF3N2O4
F -0.1810 -2.7094 -1.1464
C 2.9641 0.8466 -1.8738
O -1.2608 2.3510 0.2956
C 0.6645 0.2145 -0.6738
O -1.9883 0.9225 3.0878
H -4.2324 0.5502 1.9811
H -0.6159 -0.9101 0.6079
C -0.6450 0.0118 0.0326
C 1.6943 -0.7338 -0.6538
H -3.6869 1.4915 0.5601
N 1.9526 1.6987 -1.9058
C -3.4613 0.6610 1.2260
F 0.9840 -4.0023 0.1221
C -0.9200 1.1839 0.9862
H -1.4447 -0.0579 -0.7038
C 2.8921 -0.3991 -1.2466
F 1.7963 -3.2740 -1.7346
H 3.8736 1.1596 -2.3654
O 1.5467 -1.9259 0.0269
H -3.4125 -0.2425 0.6176
N 0.8142 1.3819 -1.3000
C 1.0433 -2.9689 -0.6858
C -2.1405 0.9039 1.8873
Cl 4.2554 -1.4258 -1.2116
H -0.1104 1.4720 2.6857
O 0.2112 1.3349 1.7833
H -0.5925 2.4656 -0.3987